Reaction enthalpies from bond strengths, calculated (gas phase, 298.15 K, bond dissociation enthalpies in kJ/mol, ±2 kJ/mol):

CC(C)(CCN)[N+](=O)[O-] + N → CC(C)(N)CCN + O=[NH+][O-]; broken C-N in CC(C)(CCN)[N+](=O)[O-] 263, N-H in N 449; formed C-N in CC(C)(N)CCN 360, N-H in O=[NH+][O-] 294; ΔH 712 - 654 = 58 kJ/mol

O=Cc1cc(C2CC2)no1 + C → CC1CC1 + O=Cc1ccno1; broken C-C in O=Cc1cc(C2CC2)no1 502, C-H in C 438; formed C-C in CC1CC1 412, C-H in O=Cc1ccno1 493; ΔH 940 - 905 = 35 kJ/mol

CN=C(CC#N)CC(C)(C)C + F → CF + CC(C)(C)CC(=N)CC#N; broken C-N in CN=C(CC#N)CC(C)(C)C 306, F-H in F 570; formed C-F in CF 461, N-H in CC(C)(C)CC(=N)CC#N 382; ΔH 876 - 843 = 33 kJ/mol